# Tautomeric equilibria, computed (isolated molecules, 298.15 K, ±0.5 kcal/mol)

| tautomer A | tautomer B | ΔH (A to B) (kcal/mol) | ΔG (A to B) (kcal/mol) |
| --- | --- | --- | --- |
| COCNC(=O)CC(=O)OC | COCNC(=O)C=C(O)OC | 12.4 | 13.4 |
| COCNC(=O)CC(=O)OC | COCN=C(O)C=C(O)OC | 22.5 | 23.5 |
| COCNC(=O)CC(=O)OC | COCNC(O)=CC(=O)OC | 7.8 | 8.3 |
| COCNC(=O)CC(=O)OC | COCN=C(O)CC(=O)OC | 13.8 | 14.1 |
| COCNC(=O)CC(C)=O | C=C(O)CC(O)=NCOC | 22.3 | 23.5 |
| COCNC(=O)CC(C)=O | C=C(O)CC(=O)NCOC | 10.0 | 10.9 |
| COCNC(=O)CC(C)=O | COCNC(O)=CC(C)=O | 4.4 | 4.7 |
| COCNC(=O)CC(C)=O | COCN=C(O)C=C(C)O | 14.3 | 14.9 |